**Tautomers, computed (gas phase, 298.15 K, ±0.3 to 0.7 kcal/mol)**

tautomer A: tautomer B | ΔH (A to B) (kcal/mol) | ΔG (A to B) (kcal/mol) | B at equilibrium (%)
N#Cc1ccc(C2N=C(O)C2CO)cc1: N#Cc1ccc(C2NC(=O)C2CO)cc1 | -16.3 | -16.2 | >99
N#Cc1ccc(C2NC(O)=C2CO)cc1: N#Cc1ccc(C2NC(=O)C2CO)cc1 | -30.6 | -30.2 | >99
NC(O)=C1C(=O)NC1Cl: NC(=O)C1C(=O)NC1Cl | -17.1 | -17.1 | >99
NC(O)=C1C(O)=NC1Cl: NC(=O)C1C(=O)NC1Cl | -36.4 | -36.3 | >99
NC(=O)C1C(O)=NC1Cl: NC(=O)C1C(=O)NC1Cl | -18.4 | -19.1 | >99
N=C(O)C1C(=O)NC1Cl: NC(=O)C1C(=O)NC1Cl | -14.0 | -14.1 | >99
NC(O)=C1C=C(O)N1: NC(=O)C1CC(=O)N1 | -58.5 | -57.9 | >99
N=C(O)C1C=C(O)N1: NC(=O)C1CC(=O)N1 | -42.8 | -43.4 | >99
NC(O)=C1CC(=O)N1: NC(=O)C1CC(=O)N1 | -26.7 | -26.6 | >99
N=C(O)C1CC(=O)N1: NC(=O)C1CC(=O)N1 | -11.7 | -12.0 | >99
N=C(O)C1C(O)=NC1C(N)=O: NC(=O)C1NC(=O)C1C(N)=O | -25.0 | -25.6 | >99
NC(=O)C1C(=O)NC1=C(N)O: NC(=O)C1NC(=O)C1C(N)=O | -23.7 | -22.9 | >99
N=C(O)C1C(=O)NC1=C(N)O: NC(=O)C1NC(=O)C1C(N)=O | -40.2 | -39.6 | >99
NC(=O)C1C(O)=NC1=C(N)O: NC(=O)C1NC(=O)C1C(N)=O | -40.2 | -39.7 | >99
NC1=C(O)NC1: NC1CNC1=O | -30.0 | -30.2 | >99
N=C1CNC1O: NC1CNC1=O | -22.4 | -22.9 | >99
NC1CN=C1O: NC1CNC1=O | -15.9 | -16.3 | >99
NC1=CNC1O: NC1CNC1=O | -30.2 | -30.4 | >99
NC1NC(O)=C1OC(F)(F)F: NC1NC(=O)C1OC(F)(F)F | -30.8 | -31.0 | >99
NC1N=C(O)C1OC(F)(F)F: NC1NC(=O)C1OC(F)(F)F | -15.1 | -15.2 | >99
NCC1NC(O)C1=S: NCC1NC(=O)C1S | -25.4 | -26.9 | >99
NCC1NC(O)=C1S: NCC1NC(=O)C1S | -27.3 | -27.8 | >99
NCC1=C(S)C(O)N1: NCC1NC(=O)C1S | -29.3 | -29.1 | >99
NCC1N=C(O)C1S: NCC1NC(=O)C1S | -13.9 | -15.5 | >99
Nc1ccc(C2=C(O)NC2OC(F)(F)F)cc1: Nc1ccc(C2C(=O)NC2OC(F)(F)F)cc1 | -27.3 | -27.2 | >99
Nc1ccc(C2C(O)=NC2OC(F)(F)F)cc1: Nc1ccc(C2C(=O)NC2OC(F)(F)F)cc1 | -16.2 | -16.4 | >99